## Bonds broken and formed, calculated (isolated molecules, 298.15 K, bond dissociation enthalpies in kcal/mol, machine-learned potential, ±0.6 kcal/mol)

NC(=O)CNC(=O)CC(=O)O + O -> O=C(O)CC(=O)NO + CC(N)=O; broken N-C in NC(=O)CNC(=O)CC(=O)O 96.7, O-H in O 118.6; formed N-O in O=C(O)CC(=O)NO 72.5, C-H in CC(N)=O 98.5; ΔH 215.3 - 171.0 = 44.3 kcal/mol

CC(=O)c1cccc(NC(=O)CC(C)C)c1 + Cl -> CCl + CCCC(=O)Nc1cccc(C(C)=O)c1; broken C-C in CC(=O)c1cccc(NC(=O)CC(C)C)c1 88.2, Cl-H in Cl 103.0; formed C-Cl in CCl 83.6, C-H in CCCC(=O)Nc1cccc(C(C)=O)c1 98.2; ΔH 191.2 - 181.8 = 9.4 kcal/mol

CCCOC(=O)CS(C)(=O)=O + Br -> CCBr + COC(=O)CS(C)(=O)=O; broken C-C in CCCOC(=O)CS(C)(=O)=O 91.0, Br-H in Br 87.2; formed C-Br in CCBr 70.9, C-H in COC(=O)CS(C)(=O)=O 100.3; ΔH 178.2 - 171.2 = 7.0 kcal/mol

CSc1cccc(C2CC2)n1 + ClCl -> CSc1nc(C2CC2)ccc1Cl + Cl; broken C-H in CSc1cccc(C2CC2)n1 114.1, Cl-Cl in ClCl 57.8; formed C-Cl in CSc1nc(C2CC2)ccc1Cl 97.4, H-Cl in Cl 103.0; ΔH 171.9 - 200.4 = -28.5 kcal/mol